Calculated acidities of NC(=O)C12CCC1CC2 (isolated molecules, 298.15 K, from a machine-learned potential, ±0.5 kcal/mol)

ion formed: atom | deprotonation enthalpy (kcal/mol)
[NH-]C(=O)C12CCC1CC2: N | 358.3